Geometry, computed (isolated molecules, Å, at the energy minimum):

30
C11H14N2O3
H -2.1564 1.8752 -1.3526
C -1.3937 3.6844 -1.8604
O -0.6359 -2.2903 0.1289
C 1.1270 2.2537 -0.9740
H 1.2764 3.2564 -1.3352
H -1.3335 -0.0422 -0.4789
C 0.7224 -0.3495 -0.0369
H -3.5644 3.4924 -1.8115
H 2.1827 -3.9561 2.1259
H 0.1668 -3.1059 3.4887
C -2.7853 4.0839 -2.2880
N 1.3248 -2.3127 1.2468
H -1.2142 -3.4693 1.4475
H 2.0990 -1.7601 1.5635
C 2.1951 1.4828 -0.5289
C -0.1584 1.7073 -0.9573
H 2.8674 -0.3936 0.2430
C 0.4103 -1.7295 0.4457
C -0.3489 0.4074 -0.4916
C 0.1311 -3.9216 2.7569
H 3.1904 1.9027 -0.5587
H 1.0177 -4.3349 0.8527
H -2.8653 3.9621 -3.3674
O -1.1568 -4.0648 2.2090
N -1.2993 2.3977 -1.3937
C 2.0090 0.1892 -0.0609
O -0.4479 4.4408 -1.9515
H -2.9275 5.1342 -2.0544
H 0.3552 -4.8502 3.2834
C 1.2123 -3.6895 1.7099
SMILES: CC(=O)Nc1cccc(C(=O)NCCO)c1